# Conformers of CC(=O)Oc1ccnc(C#N)c1, calculated (gas phase, atoms numbered as in the SMILES, hydrogens last, ±0.1 kcal/mol)

conformer,shape,energy above the lowest (kcal/mol)
1,C1-C2-O4-C5 177°; C2-O4-C5-C6 -48°,0.00
2,C1-C2-O4-C5 -178°; C2-O4-C5-C6 -134°,0.14
3,C1-C2-O4-C5 -2°; C2-O4-C5-C6 -89°,5.40

18
CC(=O)Oc1ccnc(C#N)c1 conformer 1, 0.00 kcal/mol
C 1.775 2.849 -0.857
C 1.553 1.470 -0.325
O 2.367 0.757 0.183
O 0.237 1.113 -0.502
C -0.172 -0.147 -0.129
C 0.505 -1.306 -0.474
C -0.064 -2.519 -0.101
N -1.215 -2.641 0.559
C -1.842 -1.503 0.871
C -3.094 -1.629 1.581
N -4.100 -1.688 2.149
C -1.372 -0.233 0.558
H 1.658 2.837 -1.939
H 2.775 3.176 -0.597
H 1.031 3.530 -0.451
H 1.443 -1.276 -1.004
H 0.435 -3.445 -0.352
H -1.920 0.656 0.831

18
CC(=O)Oc1ccnc(C#N)c1 conformer 2, 0.14 kcal/mol
C 2.468 -0.364 -2.354
C 1.367 0.220 -1.528
O 0.769 1.233 -1.740
O 1.123 -0.590 -0.443
C 0.106 -0.251 0.422
C 0.381 -0.305 1.777
C -0.655 -0.042 2.667
N -1.895 0.266 2.293
C -2.126 0.308 0.977
C -3.473 0.636 0.573
N -4.543 0.892 0.214
C -1.175 0.059 -0.008
H 3.330 -0.578 -1.727
H 2.731 0.333 -3.141
H 2.129 -1.304 -2.786
H 1.373 -0.551 2.124
H -0.476 -0.077 3.733
H -1.433 0.116 -1.053

18
CC(=O)Oc1ccnc(C#N)c1 conformer 3, 5.40 kcal/mol
C -1.413 0.157 -1.963
C -1.406 1.540 -1.378
O -1.934 2.495 -1.854
O -0.722 1.707 -0.188
C -0.126 0.640 0.435
C -0.832 -0.124 1.350
C -0.159 -1.155 1.997
N 1.124 -1.451 1.794
C 1.781 -0.688 0.916
C 3.174 -1.001 0.703
N 4.292 -1.220 0.501
C 1.215 0.370 0.209
H -1.890 -0.545 -1.281
H -0.396 -0.192 -2.135
H -1.957 0.192 -2.899
H -1.871 0.087 1.557
H -0.678 -1.774 2.717
H 1.797 0.963 -0.481